**Calculated bond lengths and angles (gas phase, atoms numbered as in the SMILES, hydrogens last)**

C[C@H]1C[N@]1Oc1ccccc1:

bond: length (Å)
C1-C2: 1.498
C2-C3: 1.478
C3-N4: 1.468
N4-O5: 1.439
O5-C6: 1.368
C6:C7: 1.389
C7:C8: 1.394
C8:C9: 1.387
C9:C10: 1.394
C10:C11: 1.386
N4-C2: 1.483
C11:C6: 1.394

angle: value (degrees)
C1-C2-C3: 121.8
C1-C2-N4: 115.6
C3-C2-N4: 59.4
C2-C3-N4: 60.4
C3-N4-O5: 105.6
C3-N4-C2: 60.1
O5-N4-C2: 108.8
N4-O5-C6: 112.0
O5-C6-C7: 124.3
O5-C6-C11: 114.9
C7-C6-C11: 120.8
C6-C7-C8: 118.8
C7-C8-C9: 121.1
C8-C9-C10: 119.3

C=CO[C@H](/C=C\CCl)CO:

bond: length (Å)
C1=C2: 1.332
C2-O3: 1.360
O3-C4: 1.428
C4-C5: 1.500
C5=C6: 1.334
C6-C7: 1.488
C7-Cl8: 1.799
C4-C9: 1.522
C9-O10: 1.411

angle: value (degrees)
C1-C2-O3: 128.2
C2-O3-C4: 117.6
O3-C4-C5: 110.6
O3-C4-C9: 104.3
C5-C4-C9: 112.1
C4-C5-C6: 126.7
C5-C6-C7: 125.8
C6-C7-Cl8: 110.0
C4-C9-O10: 111.9

CC(=O)ON1C[C@H](C)CC1=O:

bond: length (Å)
C1-C2: 1.494
C2=O3: 1.195
C2-O4: 1.380
O4-N5: 1.389
N5-C6: 1.452
C6-C7: 1.533
C7-C8: 1.517
C7-C9: 1.533
C9-C10: 1.513
C10=O11: 1.205
C10-N5: 1.385

angle: value (degrees)
C1-C2-O3: 127.6
C1-C2-O4: 109.2
O3-C2-O4: 123.2
C2-O4-N5: 112.9
O4-N5-C6: 118.8
O4-N5-C10: 117.2
C6-N5-C10: 113.5
N5-C6-C7: 100.7
C6-C7-C8: 113.0
C6-C7-C9: 103.2
C8-C7-C9: 114.4
C7-C9-C10: 105.3
C9-C10-O11: 129.2
C9-C10-N5: 105.5

COC(=O)C(=O)CCC(=O)C1CC1:

bond: length (Å)
C1-O2: 1.434
O2-C3: 1.325
C3=O4: 1.206
C3-C5: 1.534
C5=O6: 1.205
C5-C7: 1.506
C7-C8: 1.513
C8-C9: 1.513
C9=O10: 1.215
C9-C11: 1.481
C11-C12: 1.513
C12-C13: 1.485
C13-C11: 1.516

angle: value (degrees)
C1-O2-C3: 114.2
O2-C3-O4: 125.5
O2-C3-C5: 112.3
O4-C3-C5: 122.2
C3-C5-O6: 120.9
C3-C5-C7: 114.9
O6-C5-C7: 124.2
C5-C7-C8: 111.1
C7-C8-C9: 111.6
C8-C9-O10: 121.4
C8-C9-C11: 116.7
O10-C9-C11: 121.9
C9-C11-C12: 117.1
C9-C11-C13: 116.2

C=C/C=C(/C(=C)C)C(=O)CN:

bond: length (Å)
C1=C2: 1.340
C2-C3: 1.451
C3=C4: 1.350
C4-C5: 1.467
C5=C6: 1.343
C5-C7: 1.501
C4-C8: 1.504
C8=O9: 1.211
C8-C10: 1.521
C10-N11: 1.445

angle: value (degrees)
C1-C2-C3: 122.9
C2-C3-C4: 124.6
C3-C4-C5: 123.4
C3-C4-C8: 119.4
C5-C4-C8: 117.2
C4-C5-C6: 120.9
C4-C5-C7: 118.2
C6-C5-C7: 120.9
C4-C8-O9: 122.4
C4-C8-C10: 115.6
O9-C8-C10: 122.0
C8-C10-N11: 116.0

C=C/C=C(\C(=C)C)C(=O)CN:

bond: length (Å)
C1=C2: 1.340
C2-C3: 1.448
C3=C4: 1.348
C4-C5: 1.488
C5=C6: 1.335
C5-C7: 1.502
C4-C8: 1.498
C8=O9: 1.215
C8-C10: 1.522
C10-N11: 1.446

angle: value (degrees)
C1-C2-C3: 122.1
C2-C3-C4: 125.3
C3-C4-C5: 122.9
C3-C4-C8: 117.6
C5-C4-C8: 119.5
C4-C5-C6: 121.4
C4-C5-C7: 116.0
C6-C5-C7: 122.6
C4-C8-O9: 121.8
C4-C8-C10: 117.5
O9-C8-C10: 120.7
C8-C10-N11: 115.3